Distorted molecules: calculated positions (Å), relaxed positions (Å), forces (eV/Å, ±0.009) and work on the way back, half of force times distance (eV); atoms in the order of the SMILES, hydrogens last

# O=C(OCCF)OCC1CC1

Positions:
O1 0.384 0.288 -1.328
C2 0.307 0.789 -0.232
O3 0.128 2.069 0.045
C4 -0.040 2.895 -1.083
C5 1.321 3.247 -1.667
F6 2.021 4.078 -0.804
O7 0.438 0.144 0.944
C8 0.651 -1.295 0.810
C9 -0.628 -1.974 0.456
C10 -1.622 -2.235 1.574
C11 -0.850 -3.402 1.068
H12 -0.650 2.431 -1.834
H13 -0.505 3.848 -0.698
H14 1.151 3.791 -2.629
H15 1.902 2.372 -1.909
H16 1.023 -1.610 1.753
H17 1.398 -1.499 0.002
H18 -1.053 -1.825 -0.495
H19 -2.664 -2.165 1.385
H20 -1.342 -1.866 2.559
H21 -0.066 -3.820 1.658
H22 -1.337 -4.127 0.451

Relaxed positions:
O1 0.377 0.304 -1.322
C2 0.322 0.774 -0.213
O3 0.125 2.063 0.075
C4 -0.020 2.912 -1.068
C5 1.305 3.265 -1.681
F6 2.035 4.057 -0.811
O7 0.448 0.112 0.929
C8 0.638 -1.312 0.778
C9 -0.639 -2.020 0.469
C10 -1.618 -2.247 1.585
C11 -0.827 -3.400 1.037
H12 -0.648 2.427 -1.812
H13 -0.508 3.806 -0.689
H14 1.142 3.832 -2.598
H15 1.887 2.372 -1.902
H16 1.026 -1.628 1.744
H17 1.387 -1.483 0.007
H18 -1.042 -1.838 -0.516
H19 -2.670 -2.197 1.352
H20 -1.347 -1.871 2.560
H21 -0.032 -3.801 1.649
H22 -1.339 -4.127 0.426

Forces:
O1 -0.172 0.240 0.216
C2 0.498 -0.961 0.631
O3 -0.419 -0.069 0.472
C4 0.770 1.899 0.283
C5 -0.869 0.870 -1.024
F6 -0.142 -0.337 -0.196
O7 0.203 -0.209 -0.665
C8 -0.154 0.474 -1.987
C9 -0.364 -1.724 2.084
C10 0.913 0.288 0.568
C11 0.110 1.103 -0.833
H12 -0.333 -0.242 -0.285
H13 0.360 -1.122 -0.434
H14 0.172 -0.198 0.754
H15 0.283 -0.310 0.272
H16 0.258 -0.195 0.790
H17 -0.443 0.399 0.790
H18 -0.122 0.236 -0.988
H19 -0.600 -0.001 -0.301
H20 -0.054 -0.020 -0.226
H21 0.369 0.013 0.368
H22 -0.266 -0.132 -0.287

Work:
O1 0.003
C2 0.017
O3 0.008
C4 0.026
C5 0.022
F6 0.003
O7 0.009
C8 0.029
C9 0.055
C10 0.003
C11 0.015
H12 -0.003
H13 0.021
H14 0.007
H15 -0.001
H16 -0.001
H17 0.008
H18 0.008
H19 0.007
H20 0.000
H21 0.005
H22 0.004

Sum of the work: 0.245 eV. Energy above the relaxed shape: 0.250 eV

# FCOCOCCl

Positions:
F1 0.951 0.203 -2.661
C2 1.227 -0.271 -1.418
O3 -0.036 -0.851 -0.805
C4 -0.793 0.219 -0.472
O5 -0.242 0.906 0.646
C6 -0.284 0.053 1.763
Cl7 -1.848 -0.180 2.598
H8 1.733 0.504 -0.849
H9 1.831 -1.184 -1.591
H10 -0.912 0.966 -1.201
H11 -1.855 -0.193 -0.194
H12 0.344 0.516 2.614
H13 0.254 -0.918 1.577

Relaxed positions:
F1 0.914 0.264 -2.707
C2 1.204 -0.256 -1.463
O3 0.058 -0.760 -0.881
C4 -0.823 0.237 -0.424
O5 -0.340 0.873 0.734
C6 -0.293 0.050 1.845
Cl7 -1.931 -0.286 2.511
H8 1.637 0.552 -0.874
H9 1.890 -1.086 -1.595
H10 -0.942 1.025 -1.163
H11 -1.766 -0.265 -0.224
H12 0.253 0.573 2.620
H13 0.142 -0.920 1.625

Forces:
F1 -0.361 0.410 0.098
C2 -0.862 -3.215 -0.299
O3 3.376 1.235 -1.868
C4 -3.281 -0.562 2.338
O5 -0.865 -0.984 0.994
C6 3.077 0.649 2.074
Cl7 -0.118 -0.119 -0.688
H8 -0.521 -0.044 0.340
H9 -0.146 0.706 0.516
H10 0.083 0.801 -1.258
H11 1.858 0.742 -0.447
H12 -0.943 -0.289 -1.665
H13 -1.296 0.667 -0.137

Work:
F1 0.017
C2 -0.007
O3 0.286
C4 0.100
O5 0.102
C6 0.070
Cl7 0.041
H8 0.020
H9 0.029
H10 -0.002
H11 0.063
H12 0.030
H13 0.069

Sum of the work: 0.818 eV. Energy above the relaxed shape: 0.859 eV

# C=C[C@H](C#CC)OC/C=C\[SiH3]

Positions:
C1 -1.942 1.644 1.376
C2 -1.162 0.477 1.480
C3 0.216 0.345 0.971
C4 0.707 1.658 0.368
C5 1.085 2.600 -0.191
C6 1.669 3.788 -0.874
O7 0.330 -0.697 0.126
C8 -0.278 -0.698 -1.051
C9 -0.459 -2.049 -1.675
C10 -0.186 -3.100 -1.045
Si11 0.454 -3.422 0.654
H12 -1.608 2.550 1.020
H13 -2.949 1.663 1.794
H14 -1.569 -0.432 1.932
H15 0.871 0.174 1.907
H16 1.193 4.689 -0.492
H17 1.423 3.833 -1.882
H18 2.768 3.826 -0.850
H19 -1.262 -0.111 -0.999
H20 0.320 -0.049 -1.817
H21 -0.843 -2.043 -2.698
H22 -0.375 -4.112 -1.626
H23 1.724 -2.932 0.977
H24 -0.523 -2.747 1.730
H25 0.486 -4.789 0.878

Relaxed positions:
C1 -1.962 1.606 1.395
C2 -1.206 0.515 1.471
C3 0.213 0.399 0.977
C4 0.715 1.617 0.332
C5 1.127 2.611 -0.212
C6 1.637 3.814 -0.863
O7 0.354 -0.744 0.136
C8 -0.296 -0.646 -1.115
C9 -0.423 -2.016 -1.691
C10 -0.158 -3.158 -1.045
Si11 0.405 -3.387 0.720
H12 -1.586 2.516 0.948
H13 -2.969 1.611 1.787
H14 -1.588 -0.396 1.918
H15 0.855 0.166 1.829
H16 1.201 4.705 -0.417
H17 1.391 3.809 -1.924
H18 2.719 3.875 -0.763
H19 -1.290 -0.197 -1.001
H20 0.277 0.000 -1.787
H21 -0.766 -2.040 -2.721
H22 -0.307 -4.069 -1.617
H23 1.770 -2.904 0.991
H24 -0.535 -2.832 1.713
H25 0.420 -4.855 0.936

Forces:
C1 0.512 -4.463 1.582
C2 -2.952 2.906 -0.028
C3 1.282 3.198 1.917
C4 -2.170 -5.845 2.926
C5 2.654 5.274 -3.222
C6 -0.083 -0.367 1.608
O7 2.234 -2.843 1.526
C8 -1.661 3.135 -4.330
C9 -1.114 4.864 -1.800
C10 0.776 -7.321 0.887
Si11 -2.425 2.492 1.192
H12 1.017 1.538 -0.964
H13 0.263 -0.248 -0.086
H14 -0.001 0.362 -0.179
H15 -0.679 -0.202 -1.606
H16 0.449 0.127 0.440
H17 -0.582 -0.446 -1.979
H18 -0.479 0.019 0.499
H19 0.814 -0.982 -0.101
H20 -0.707 -0.893 0.998
H21 0.081 0.096 0.293
H22 0.391 1.960 1.093
H23 1.560 0.590 0.140
H24 0.922 -0.911 -1.018
H25 -0.100 -2.040 0.209

Work:
C1 0.095
C2 0.120
C3 0.090
C4 0.058
C5 0.119
C6 0.005
O7 0.101
C8 0.235
C9 0.075
C10 0.223
Si11 0.142
H12 0.020
H13 0.004
H14 0.008
H15 0.069
H16 0.019
H17 0.056
H18 0.034
H19 0.031
H20 0.008
H21 0.000
H22 0.060
H23 0.045
H24 0.042
H25 0.077

Sum of the work: 1.737 eV. Energy above the relaxed shape: 1.727 eV

# CC(=O)NCC(=N)c1cccs1

Positions:
C1 4.323 -0.190 -0.215
C2 2.975 0.593 -0.240
O3 2.983 1.771 -0.397
N4 1.871 -0.161 -0.126
C5 0.542 0.470 -0.146
C6 -0.493 -0.529 0.099
N7 -0.175 -1.791 0.217
C8 -1.840 -0.064 0.154
C9 -3.033 -0.782 0.030
C10 -4.186 0.049 0.159
C11 -3.848 1.329 0.301
S12 -2.218 1.637 0.384
H13 4.162 -1.271 -0.088
H14 4.895 0.011 -1.068
H15 4.929 0.137 0.679
H16 1.901 -1.129 0.021
H17 0.405 0.976 -1.084
H18 0.617 1.250 0.610
H19 -0.983 -2.347 0.359
H20 -3.014 -1.854 -0.126
H21 -5.174 -0.348 0.090
H22 -4.587 2.153 0.434

Relaxed positions:
C1 4.312 -0.189 -0.196
C2 3.017 0.581 -0.249
O3 2.983 1.793 -0.393
N4 1.889 -0.154 -0.118
C5 0.599 0.473 -0.138
C6 -0.483 -0.548 0.089
N7 -0.152 -1.777 0.199
C8 -1.864 -0.046 0.154
C9 -3.028 -0.770 0.041
C10 -4.189 0.031 0.145
C11 -3.892 1.353 0.333
S12 -2.210 1.626 0.378
H13 4.164 -1.262 -0.103
H14 4.880 0.022 -1.098
H15 4.891 0.169 0.653
H16 1.901 -1.154 -0.001
H17 0.425 0.979 -1.091
H18 0.542 1.251 0.630
H19 -0.963 -2.367 0.366
H20 -3.048 -1.836 -0.130
H21 -5.195 -0.352 0.082
H22 -4.575 2.178 0.445

Forces:
C1 -1.059 -0.329 2.663
C2 2.007 -2.641 -0.073
O3 -0.492 2.584 -0.217
N4 -1.099 1.269 -0.295
C5 2.702 0.040 0.449
C6 0.118 -2.502 0.272
N7 1.008 2.087 -0.397
C8 -2.262 0.685 0.038
C9 0.994 0.567 0.341
C10 0.646 -2.263 -0.601
C11 -2.152 2.611 0.634
S12 1.276 -0.521 -0.173
H13 0.097 0.311 -0.238
H14 0.607 0.320 -1.314
H15 -0.754 -0.149 -0.927
H16 0.057 -1.292 0.148
H17 -0.256 0.202 -0.547
H18 -0.633 0.167 0.158
H19 -0.975 -0.620 0.258
H20 -0.273 0.118 -0.036
H21 -0.464 0.071 0.024
H22 0.904 -0.713 -0.165

Work:
C1 0.031
C2 0.058
O3 0.028
N4 -0.007
C5 0.079
C6 0.023
N7 0.030
C8 0.033
C9 0.008
C10 0.024
C11 0.089
S12 0.008
H13 0.003
H14 0.017
H15 0.024
H16 0.015
H17 0.000
H18 0.025
H19 -0.003
H20 0.006
H21 0.005
H22 -0.004

Sum of the work: 0.491 eV. Energy above the relaxed shape: 0.494 eV

# N[C@H](C=O)CF

Positions:
N1 0.397 1.230 0.817
C2 -0.369 0.257 0.072
C3 -0.384 -0.854 0.939
O4 -0.186 -1.304 1.892
C5 0.214 0.067 -1.308
F6 1.491 -0.468 -1.191
H7 1.371 0.950 0.811
H8 0.115 1.204 1.789
H9 -1.389 0.634 -0.082
H10 -1.032 -1.874 0.159
H11 -0.381 -0.626 -1.901
H12 0.299 1.023 -1.818

Relaxed positions:
N1 0.397 1.230 0.817
C2 -0.369 0.257 0.072
C3 -0.534 -1.090 0.759
O4 -0.186 -1.304 1.892
C5 0.214 0.067 -1.308
F6 1.491 -0.468 -1.191
H7 1.371 0.950 0.811
H8 0.115 1.204 1.789
H9 -1.389 0.634 -0.082
H10 -1.032 -1.874 0.159
H11 -0.381 -0.626 -1.901
H12 0.299 1.023 -1.818

Forces:
N1 0.751 1.831 -0.072
C2 1.010 3.407 0.229
C3 -6.713 -3.072 -15.294
O4 4.143 -3.319 14.213
C5 0.115 -0.738 0.063
F6 -0.040 0.115 0.020
H7 0.020 0.097 -0.038
H8 0.021 0.160 -0.006
H9 0.005 -0.338 0.199
H10 0.772 1.804 0.374
H11 -0.007 -0.019 0.123
H12 -0.076 0.072 0.188

Work:
N1 0.000
C2 0.000
C3 2.242
O4 0.000
C5 0.000
F6 0.000
H7 0.000
H8 0.000
H9 0.000
H10 0.000
H11 0.000
H12 0.000

Sum of the work: 2.242 eV. Energy above the relaxed shape: 2.744 eV

# O=[N+]([O-])CSSCCO

Positions:
O1 -1.594 -1.466 -1.658
N2 -0.400 -1.387 -1.397
O3 0.404 -0.639 -1.946
C4 0.137 -2.273 -0.309
S5 -0.289 -1.684 1.331
S6 1.060 -0.178 1.681
C7 0.052 1.384 1.487
C8 -0.283 1.742 0.022
O9 0.890 1.977 -0.724
H10 -0.321 -3.263 -0.445
H11 1.210 -2.311 -0.442
H12 -0.853 1.237 2.108
H13 0.655 2.105 1.918
H14 -0.911 0.941 -0.432
H15 -0.817 2.650 0.089
H16 1.166 1.140 -1.162

Relaxed positions:
O1 -1.598 -1.449 -1.634
N2 -0.404 -1.395 -1.406
O3 0.397 -0.661 -1.975
C4 0.133 -2.267 -0.321
S5 -0.303 -1.675 1.321
S6 1.035 -0.179 1.661
C7 0.051 1.333 1.462
C8 -0.276 1.731 0.036
O9 0.882 1.976 -0.726
H10 -0.339 -3.239 -0.440
H11 1.209 -2.308 -0.450
H12 -0.851 1.239 2.066
H13 0.691 2.094 1.913
H14 -0.920 0.984 -0.434
H15 -0.841 2.664 0.074
H16 1.137 1.152 -1.148

Forces:
O1 0.545 0.114 0.144
N2 -0.226 -0.241 -0.137
O3 -0.217 -0.108 0.080
C4 -0.119 -0.223 -0.239
S5 0.069 0.227 0.145
S6 -0.455 0.396 -0.122
C7 -1.453 -2.491 -1.067
C8 0.769 -1.713 0.638
O9 0.232 -0.775 -0.513
H10 0.067 0.446 0.092
H11 0.056 0.042 -0.017
H12 0.409 0.175 -0.413
H13 1.271 1.509 0.825
H14 0.266 0.691 0.297
H15 -0.769 1.028 -0.303
H16 -0.444 0.923 0.590

Work:
O1 0.002
N2 0.002
O3 0.001
C4 0.001
S5 0.000
S6 0.007
C7 0.078
C8 0.017
O9 0.000
H10 0.005
H11 0.000
H12 0.009
H13 0.013
H14 0.013
H15 0.019
H16 0.016

Sum of the work: 0.181 eV. Energy above the relaxed shape: 0.177 eV